Computed conformers (isolated molecules, atoms numbered as in the SMILES, hydrogens last, ±0.1 kcal/mol)

CN(c1ccc(F)cc1)[C@]12CCS[C@@H]1CC[C@H]2S(C)(=O)=O

conformer: shape, ΔE (kcal/mol)
- 1: C1-N2-C3-C4 -170°; C1-N2-C10-C11 101°; C16-C17-S18-C19 -64°, 0.00
- 2: C1-N2-C3-C4 -49°; C1-N2-C10-C11 -66°; C16-C17-S18-C19 -62°, 0.84
- 3: C1-N2-C3-C4 126°; C1-N2-C10-C11 155°; C16-C17-S18-C19 -63°, 1.10
- 4: C1-N2-C3-C4 127°; C1-N2-C10-C11 -66°; C16-C17-S18-C19 -171°, 2.05
- 5: C1-N2-C3-C4 -54°; C1-N2-C10-C11 151°; C16-C17-S18-C19 -171°, 3.48

CN(c1ccc(F)cc1)c1nccc(C(F)F)n1

- 1: C1-N2-C3-C4 131°; C1-N2-C10-N11 -6°; C13-C14-C15-F16 30°, 0.00
- 2: C1-N2-C3-C4 -129°; C1-N2-C10-N11 5°; C13-C14-C15-F16 -84°, 0.24
- 3: C1-N2-C3-C4 -47°; C1-N2-C10-N11 175°; C13-C14-C15-F16 92°, 0.26
- 4: C1-N2-C3-C4 46°; C1-N2-C10-N11 -174°; C13-C14-C15-F16 94°, 0.28
- 5: C1-N2-C3-C4 128°; C1-N2-C10-N11 174°; C13-C14-C15-F16 -46°, 0.37

CN(c1ccc(NN)c(C(F)F)c1)c1ccns1

- 1: C1-N2-C3-C4 -141°; C5-C6-N7-N8 -13°; C6-N7-N8-H25 -40°; C6-C9-C10-F11 -64°; C1-N2-C14-C15 13°, 0.00
- 2: C1-N2-C3-C4 42°; C5-C6-N7-N8 -12°; C6-N7-N8-H25 -40°; C6-C9-C10-F11 179°; C1-N2-C14-C15 14°, 0.25
- 3: C1-N2-C3-C4 142°; C5-C6-N7-N8 -12°; C6-N7-N8-H25 -40°; C6-C9-C10-F11 178°; C1-N2-C14-C15 163°, 0.26
- 4: C1-N2-C3-C4 33°; C5-C6-N7-N8 13°; C6-N7-N8-H25 -79°; C6-C9-C10-F11 -178°; C1-N2-C14-C15 -164°, 0.31
- 5: C1-N2-C3-C4 -37°; C5-C6-N7-N8 11°; C6-N7-N8-H25 -78°; C6-C9-C10-F11 64°; C1-N2-C14-C15 163°, 0.41

CN(c1ccc(NN)cc1)c1ccccn1

- 1: C1-N2-C3-C4 -101°; C5-C6-N7-N8 159°; C6-N7-N8-H23 -92°; C1-N2-C11-C12 179°, 0.00
- 2: C1-N2-C3-C4 -100°; C5-C6-N7-N8 -160°; C6-N7-N8-H23 -150°; C1-N2-C11-C12 179°, 0.04
- 3: C1-N2-C3-C4 -79°; C5-C6-N7-N8 160°; C6-N7-N8-H23 -92°; C1-N2-C11-C12 -179°, 0.05
- 4: C1-N2-C3-C4 -100°; C5-C6-N7-N8 -27°; C6-N7-N8-H23 -92°; C1-N2-C11-C12 179°, 0.08
- 5: C1-N2-C3-C4 -131°; C5-C6-N7-N8 155°; C6-N7-N8-H23 85°; C1-N2-C11-C12 5°, 1.40

CN(c1ccc(NO)cc1)c1cccnn1

- 1: C1-N2-C3-C4 -101°; C5-C6-N7-O8 156°; C6-N7-O8-H23 124°; C1-N2-C11-C12 -180°, 0.00
- 2: C1-N2-C3-C4 -103°; C5-C6-N7-O8 -30°; C6-N7-O8-H23 123°; C1-N2-C11-C12 -179°, 0.01
- 3: C1-N2-C3-C4 -103°; C5-C6-N7-O8 26°; C6-N7-O8-H23 -123°; C1-N2-C11-C12 -179°, 0.06

CN(c1ccc(OC(=O)C2CCNCC2)cc1)c1nn[nH]n1

- 1: C1-N2-C3-C4 156°; C5-C6-O7-C8 -115°; C6-O7-C8-O9 1°; O7-C8-C10-C11 -157°; C1-N2-C18-N19 -5°; C8 on C10 equatorial, 0.00
- 2: C1-N2-C3-C4 -157°; C5-C6-O7-C8 -130°; C6-O7-C8-O9 -2°; O7-C8-C10-C11 -85°; C1-N2-C18-N19 5°; C8 on C10 equatorial, 0.11
- 3: C1-N2-C3-C4 154°; C5-C6-O7-C8 -103°; C6-O7-C8-O9 1°; O7-C8-C10-C11 -159°; C1-N2-C18-N19 175°; C8 on C10 equatorial, 0.25
- 4: C1-N2-C3-C4 -24°; C5-C6-O7-C8 -59°; C6-O7-C8-O9 -1°; O7-C8-C10-C11 -176°; C1-N2-C18-N19 175°; C8 on C10 axial, 1.05
- 5: C1-N2-C3-C4 -111°; C5-C6-O7-C8 -59°; C6-O7-C8-O9 -1°; O7-C8-C10-C11 -169°; C1-N2-C18-N19 -8°; C8 on C10 axial, 2.03